**Electron affinities of radicals, computed (gas phase, 298.15 K, machine-learned potential, ±0.02 eV)**

radical                anion                   electron affinity (eV)
CC[C](Cl)S(C)(=O)=O    CC[C-](Cl)S(C)(=O)=O    2.172
[CH2]S(=O)(=O)C(Cl)CC  [CH2-]S(=O)(=O)C(Cl)CC  2.557